Calculated tautomeric equilibria (gas phase, 298.15 K, machine-learned potential, ±2 kJ/mol)

| tautomer A | tautomer B | ΔH (A to B) (kJ/mol) | ΔG (A to B) (kJ/mol) |
| --- | --- | --- | --- |
| CN(C)CC(=O)C=CCCN | CN(C)C=C(O)C=CCCN | 16 | 17 |
| CN(C)CC(=O)C=CCCN | CN(C)CC(=O)CC=CCN | 9 | 13 |
| CN(C)CC(=O)C=CCCN | CN(C)C=C(O)CC=CCN | 36 | 36 |
| CN(C)CC(=O)C=CCCN | CN(C)CC(O)=CC=CCN | 24 | 31 |
| CN(C)CC(=O)C=CCCO | CN(C)CC(O)=CC=CCO | 15 | 10 |
| CN(C)CC(=O)C=CCCO | CN(C)C=C(O)C=CCCO | 13 | 8 |
| CN(C)CC(=O)C=CCCO | CN(C)CC(=O)CC=CCO | 8 | 5 |
| CN(C)CC(=O)C=CCCO | CN(C)C=C(O)CC=CCO | 33 | 27 |
| CN(C)CC(=O)C=CCF | CN(C)C=C(O)C=CCF | 14 | 15 |
| CN(C)CC(=O)C=CCO | CN(C)C=C(O)C=CCO | 16 | 17 |
| CN(C)CC(=O)C=CCS | CN(C)C=C(O)C=CCS | 15 | 16 |
| CN(C)CC(=O)C=CCS(C)(=O)=O | CN(C)C=C(O)C=CCS(C)(=O)=O | 16 | 16 |